Proton affinities of O=C(O)CNS(=O)(=O)CS, calculated (isolated molecules, 298.15 K, ±0.5 kcal/mol):

ion formed,atom,proton affinity (kcal/mol)
O=S(=O)(CS)NCC(O)=[OH+],O,197.9
O=C(O)CNS(=O)(=[OH+])CS,O,196.9
O=C(O)CNS(=O)(=O)C[SH2+],S,183.4